Computed bonds broken and formed (gas phase, 298.15 K, bond dissociation enthalpies in kcal/mol, ±0.5 kcal/mol)

C=NC(=O)CC=O + methane (C) → C=NC(=O)CC(C)=O + hydrogen ([H][H])
Broken: C-H in C=NC(=O)CC=O 89.8, C-H in methane (C) 104.7
Formed: C-C in C=NC(=O)CC(C)=O 85.7, H-H in hydrogen ([H][H]) 104.1
ΔH = 194.5 - 189.8 = 4.7 kcal/mol